# Bond strengths (computed, isolated molecules, 298.15 K, ±0.5 kcal/mol)

## Nc1ccc(CS)cc1

{"bond": "C-H", "radicals_formed": "Nc1[c]cc(CS)cc1 + hydrogen atom ([H])", "bond_dissociation_enthalpy_kcal_per_mol": 113.2}
{"bond": "C-H", "radicals_formed": "Nc1c[c]c(CS)cc1 + hydrogen atom ([H])", "bond_dissociation_enthalpy_kcal_per_mol": 112.9}
{"bond": "C-N", "radicals_formed": "amino radical ([NH2]) + SCc1cc[c]cc1", "bond_dissociation_enthalpy_kcal_per_mol": 104.3}
{"bond": "C-C", "radicals_formed": "Nc1cc[c]cc1 + [CH2]S", "bond_dissociation_enthalpy_kcal_per_mol": 97.3}
{"bond": "N-H", "radicals_formed": "[NH]c1ccc(CS)cc1 + hydrogen atom ([H])", "bond_dissociation_enthalpy_kcal_per_mol": 90.4}
{"bond": "S-H", "radicals_formed": "Nc1ccc(C[S])cc1 + hydrogen atom ([H])", "bond_dissociation_enthalpy_kcal_per_mol": 86.9}
{"bond": "C-H", "radicals_formed": "Nc1ccc([CH]S)cc1 + hydrogen atom ([H])", "bond_dissociation_enthalpy_kcal_per_mol": 83.8}
{"bond": "C-S", "radicals_formed": "[CH2]c1ccc(N)cc1 + sulfanyl radical ([SH])", "bond_dissociation_enthalpy_kcal_per_mol": 61.6}

## CSc1c[nH]c(S(C)(=O)=O)n1

{"bond": "C-H", "radicals_formed": "CSc1[c][nH]c(S(C)(=O)=O)n1 + hydrogen atom ([H])", "bond_dissociation_enthalpy_kcal_per_mol": 121.7}
{"bond": "C-H", "radicals_formed": "[CH2]S(=O)(=O)c1nc(SC)c[nH]1 + hydrogen atom ([H])", "bond_dissociation_enthalpy_kcal_per_mol": 104.6}
{"bond": "C-H", "radicals_formed": "[CH2]Sc1c[nH]c(S(C)(=O)=O)n1 + hydrogen atom ([H])", "bond_dissociation_enthalpy_kcal_per_mol": 95.2}
{"bond": "C-S", "radicals_formed": "C[S] + CS(=O)(=O)c1n[c]c[nH]1", "bond_dissociation_enthalpy_kcal_per_mol": 91.8}
{"bond": "N-H", "radicals_formed": "CSC1=C[N]C(S(C)(=O)=O)=N1 + hydrogen atom ([H])", "bond_dissociation_enthalpy_kcal_per_mol": 89.8}
{"bond": "C-S", "radicals_formed": "CSc1c[nH][c]n1 + C[S](=O)=O", "bond_dissociation_enthalpy_kcal_per_mol": 84.8}
{"bond": "C-S", "radicals_formed": "CSc1c[nH]c([S](=O)=O)n1 + methyl radical ([CH3])", "bond_dissociation_enthalpy_kcal_per_mol": 74.3}
{"bond": "C-S", "radicals_formed": "methyl radical ([CH3]) + CS(=O)(=O)c1nc([S])c[nH]1", "bond_dissociation_enthalpy_kcal_per_mol": 67.0}

## CC(=O)OCC(=O)Nc1cccc(C(F)(F)F)c1

{"bond": "C-F", "radicals_formed": "CC(=O)OCC(=O)Nc1cccc([C](F)F)c1 + fluorine atom ([F])", "bond_dissociation_enthalpy_kcal_per_mol": 119.4}
{"bond": "C-H", "radicals_formed": "CC(=O)OCC(=O)Nc1cc[c]c(C(F)(F)F)c1 + hydrogen atom ([H])", "bond_dissociation_enthalpy_kcal_per_mol": 114.9}
{"bond": "C-H", "radicals_formed": "CC(=O)OCC(=O)Nc1[c]c(C(F)(F)F)ccc1 + hydrogen atom ([H])", "bond_dissociation_enthalpy_kcal_per_mol": 114.8}
{"bond": "C-H", "radicals_formed": "CC(=O)OCC(=O)Nc1[c]ccc(C(F)(F)F)c1 + hydrogen atom ([H])", "bond_dissociation_enthalpy_kcal_per_mol": 114.0}
{"bond": "C-H", "radicals_formed": "CC(=O)OCC(=O)Nc1c[c]cc(C(F)(F)F)c1 + hydrogen atom ([H])", "bond_dissociation_enthalpy_kcal_per_mol": 113.2}
{"bond": "C-N", "radicals_formed": "CC(=O)OCC([NH])=O + FC(F)(F)c1c[c]ccc1", "bond_dissociation_enthalpy_kcal_per_mol": 112.0}
{"bond": "C-C", "radicals_formed": "CC(=O)OCC(=O)Nc1c[c]ccc1 + F[C](F)F", "bond_dissociation_enthalpy_kcal_per_mol": 110.4}
{"bond": "C-H", "radicals_formed": "[CH2]C(=O)OCC(=O)Nc1cccc(C(F)(F)F)c1 + hydrogen atom ([H])", "bond_dissociation_enthalpy_kcal_per_mol": 98.6}
{"bond": "C-O", "radicals_formed": "acetyl radical (C[C]=O) + [O]CC(=O)Nc1cccc(C(F)(F)F)c1", "bond_dissociation_enthalpy_kcal_per_mol": 98.1}
{"bond": "N-H", "radicals_formed": "CC(=O)OCC(=O)[N]c1cccc(C(F)(F)F)c1 + hydrogen atom ([H])", "bond_dissociation_enthalpy_kcal_per_mol": 97.3}
{"bond": "C-C", "radicals_formed": "methyl radical ([CH3]) + O=[C]OCC(=O)Nc1cccc(C(F)(F)F)c1", "bond_dissociation_enthalpy_kcal_per_mol": 95.7}
{"bond": "C-H", "radicals_formed": "CC(=O)O[CH]C(=O)Nc1cccc(C(F)(F)F)c1 + hydrogen atom ([H])", "bond_dissociation_enthalpy_kcal_per_mol": 92.4}
{"bond": "C-C", "radicals_formed": "[CH2]OC(C)=O + O=[C]Nc1cccc(C(F)(F)F)c1", "bond_dissociation_enthalpy_kcal_per_mol": 86.7}
{"bond": "C-N", "radicals_formed": "CC(=O)OC[C]=O + [NH]c1cccc(C(F)(F)F)c1", "bond_dissociation_enthalpy_kcal_per_mol": 86.0}
{"bond": "C-O", "radicals_formed": "CC([O])=O + [CH2]C(=O)Nc1cccc(C(F)(F)F)c1", "bond_dissociation_enthalpy_kcal_per_mol": 84.1}